## Computed isomers (gas phase, 298.15 K)

### C12H21N3O2SSi (±0.3 kcal/mol)

isomer,ΔH relative to the lowest isomer listed (kcal/mol)
C[C@@H]1SC[C@](O)(Cc2cnnnc2[Si](C)(C)C)[C@H]1O,0.0
C[C@@H]1SC[C@@](O)(Cc2cnnnc2[Si](C)(C)C)[C@H]1O,0.9
C[C@@H]1SC[C@@](O)(Cc2cnnnc2[Si](C)(C)C)[C@@H]1O,1.3
C[C@@H]1SC[C@](O)(Cc2cnnnc2[Si](C)(C)C)[C@@H]1O,1.6

### C10H11FO4 (±0.7 kcal/mol)

isomer,ΔH relative to the lowest isomer listed (kcal/mol)
CC(=O)OCC(O)(O)c1ccc(F)cc1,0.0
CO[C@@](O)(Cc1ccc(F)cc1)C(=O)O,6.3